## Enthalpies of isomers, calculated (gas phase, 298.15 K, ±0.5 kcal/mol)

### C11H14N2O8S2

{"isomer": "COC(=O)N(C(=O)[C@H]1CC[C@@H]1S(C)(=O)=O)S(=O)(=O)c1cnco1", "relative_enthalpy_kcal_per_mol": 0.0}
{"isomer": "COC(=O)N(C(=O)[C@H]1CC[C@H]1S(C)(=O)=O)S(=O)(=O)c1cnco1", "relative_enthalpy_kcal_per_mol": 0.3}

### C14H13N

{"isomer": "Cc1ccc([C@@H]2C=C[C@H](C#N)C=C2)cc1", "relative_enthalpy_kcal_per_mol": 2.3}
{"isomer": "CC#C[C@@H]1C=C[C@H](c2ccncc2)C=C1", "relative_enthalpy_kcal_per_mol": 39.7}
{"isomer": "N#Cc1ccc(C2=C[C@H]2C2CCC2)cc1", "relative_enthalpy_kcal_per_mol": 53.6}
{"isomer": "C[C@@H]1C=C[C@H](c2ccc(C#N)cc2)C=C1", "relative_enthalpy_kcal_per_mol": 0.0}
{"isomer": "C#CC[C@@H]1C=C[C@H](c2ccncc2)C=C1", "relative_enthalpy_kcal_per_mol": 41.5}